# Enthalpies of isomers, computed (gas phase, 298.15 K)

## C11H16N3OP (±1.1 kJ/mol)

{"isomer": "Cn1cnc(NO)c1C#C[C@H]1C[C@@H]1P(C)C", "enthalpy_above_the_lowest_of_these_kj_per_mol": 4}
{"isomer": "Cn1cnc(NO)c1C#C[C@H]1C[C@H]1P(C)C", "enthalpy_above_the_lowest_of_these_kj_per_mol": 0}

## C4H10BNO4 (±1.9 kJ/mol)

{"isomer": "OCC/C(CB(O)O)=N\\O", "enthalpy_above_the_lowest_of_these_kj_per_mol": 188}
{"isomer": "COCN(C=O)CB(O)O", "enthalpy_above_the_lowest_of_these_kj_per_mol": 84}
{"isomer": "NC[C@H](CB(O)O)C(=O)O", "enthalpy_above_the_lowest_of_these_kj_per_mol": 0}

## C10H15N5O2S (±3 kJ/mol)

{"isomer": "CO[C@H]1CO[C@H]2C[C@H](/N=N/c3nnsn3)CC[C@@H]12", "enthalpy_above_the_lowest_of_these_kj_per_mol": 201}
{"isomer": "CC(C)(COCS)c1cc(NN)c2nnoc2n1", "enthalpy_above_the_lowest_of_these_kj_per_mol": 171}
{"isomer": "COC(=O)[C@]1(C)NCNC[C@H]1Sc1cnnnc1", "enthalpy_above_the_lowest_of_these_kj_per_mol": 126}
{"isomer": "O=C(O[C@H]1SCC[C@@H]2CCNC[C@H]21)n1cnnn1", "enthalpy_above_the_lowest_of_these_kj_per_mol": 22}
{"isomer": "O=C(N[C@]12CCSCC[C@@H]1CCO2)c1nnn[nH]1", "enthalpy_above_the_lowest_of_these_kj_per_mol": 0}

## C12H17N5O5S2 (±4 kJ/mol)

{"isomer": "CSc1ncc(C(=O)N[C@H]2C[C@H]2NS(=O)(=O)[C@H]2CCOCO2)nn1", "enthalpy_above_the_lowest_of_these_kj_per_mol": 200}
{"isomer": "NN[C@H]1C[C@@](C(N)=O)(S(=O)(=O)c2cnccn2)CC[C@@H]1SC(=O)O", "enthalpy_above_the_lowest_of_these_kj_per_mol": 0}

## C11H16N4OS (±1.1 kJ/mol)

{"isomer": "CN[C@]1(Cc2cccnn2)C[C@@H](C(N)=O)CS1", "enthalpy_above_the_lowest_of_these_kj_per_mol": 11}
{"isomer": "CN[C@]1(Cc2cccnn2)C[C@H](C(N)=O)CS1", "enthalpy_above_the_lowest_of_these_kj_per_mol": 0}

## C6H14NOPS (±0.8 kJ/mol)

{"isomer": "CO/C(CS)=N\\CP(C)C", "enthalpy_above_the_lowest_of_these_kj_per_mol": 18}
{"isomer": "CO/C(CS)=N/CP(C)C", "enthalpy_above_the_lowest_of_these_kj_per_mol": 0}